Computed bond lengths and angles (gas phase, atoms numbered as in the SMILES, hydrogens last)

O=[N+]([O-])[C@@H]1CC[C@@H]2C[C@@H]21:

| bond | length (Å) |
| --- | --- |
| O1=N2 | 1.222 |
| N2-O3 | 1.221 |
| N2-C4 | 1.507 |
| C4-C5 | 1.528 |
| C5-C6 | 1.535 |
| C6-C7 | 1.515 |
| C7-C8 | 1.499 |
| C8-C9 | 1.504 |
| C9-C4 | 1.508 |
| C9-C7 | 1.510 |

| angle | value (degrees) |
| --- | --- |
| O1-N2-O3 | 125.0 |
| O1-N2-C4 | 116.5 |
| O3-N2-C4 | 118.5 |
| N2-C4-C5 | 112.8 |
| N2-C4-C9 | 110.5 |
| C5-C4-C9 | 105.9 |
| C4-C5-C6 | 104.3 |
| C5-C6-C7 | 104.7 |
| C6-C7-C8 | 117.1 |
| C6-C7-C9 | 108.1 |
| C8-C7-C9 | 60.0 |
| C7-C8-C9 | 60.4 |
| C8-C9-C4 | 116.5 |
| C8-C9-C7 | 59.6 |

O=C[C@@H](/C=C/F)C(F)F:

| bond | length (Å) |
| --- | --- |
| O1=C2 | 1.204 |
| C2-C3 | 1.521 |
| C3-C4 | 1.497 |
| C4=C5 | 1.324 |
| C5-F6 | 1.336 |
| C3-C7 | 1.516 |
| C7-F8 | 1.357 |
| C7-F9 | 1.356 |

| angle | value (degrees) |
| --- | --- |
| O1-C2-C3 | 124.0 |
| C2-C3-C4 | 111.0 |
| C2-C3-C7 | 110.6 |
| C4-C3-C7 | 112.6 |
| C3-C4-C5 | 121.4 |
| C4-C5-F6 | 121.6 |
| C3-C7-F8 | 109.5 |
| C3-C7-F9 | 109.8 |
| F8-C7-F9 | 107.3 |

O=[N+]([O-])c1ccc(CC(O)(O)C(F)(F)F)cc1:

| bond | length (Å) |
| --- | --- |
| O1=N2 | 1.222 |
| N2-O3 | 1.222 |
| N2-C4 | 1.469 |
| C4:C5 | 1.387 |
| C5:C6 | 1.387 |
| C6:C7 | 1.397 |
| C7-C8 | 1.503 |
| C8-C9 | 1.529 |
| C9-O10 | 1.396 |
| C9-O11 | 1.392 |
| C9-C12 | 1.538 |
| C12-F13 | 1.334 |
| C12-F14 | 1.333 |
| C12-F15 | 1.330 |
| C7:C16 | 1.396 |
| C16:C17 | 1.390 |
| C17:C4 | 1.384 |

| angle | value (degrees) |
| --- | --- |
| O1-N2-O3 | 124.9 |
| O1-N2-C4 | 117.5 |
| O3-N2-C4 | 117.5 |
| N2-C4-C5 | 118.8 |
| N2-C4-C17 | 118.8 |
| C5-C4-C17 | 122.4 |
| C4-C5-C6 | 118.5 |
| C5-C6-C7 | 120.7 |
| C6-C7-C8 | 120.7 |
| C6-C7-C16 | 119.1 |
| C8-C7-C16 | 120.1 |
| C7-C8-C9 | 111.2 |
| C8-C9-O10 | 107.5 |
| C8-C9-O11 | 113.4 |

CO/N=C/c1nonc1F:

| bond | length (Å) |
| --- | --- |
| C1-O2 | 1.425 |
| O2-N3 | 1.375 |
| N3=C4 | 1.279 |
| C4-C5 | 1.449 |
| C5:N6 | 1.307 |
| N6:O7 | 1.368 |
| O7:N8 | 1.370 |
| N8:C9 | 1.293 |
| C9-F10 | 1.305 |
| C9:C5 | 1.424 |

| angle | value (degrees) |
| --- | --- |
| C1-O2-N3 | 108.7 |
| O2-N3-C4 | 110.8 |
| N3-C4-C5 | 118.5 |
| C4-C5-N6 | 121.5 |
| C4-C5-C9 | 131.5 |
| N6-C5-C9 | 107.0 |
| C5-N6-O7 | 106.3 |
| N6-O7-N8 | 111.6 |
| O7-N8-C9 | 104.5 |
| N8-C9-F10 | 121.8 |
| N8-C9-C5 | 110.8 |
| F10-C9-C5 | 127.4 |

N[C@@H]1CCS[C@@H](CN2CC2)N1:

| bond | length (Å) |
| --- | --- |
| N1-C2 | 1.447 |
| C2-C3 | 1.529 |
| C3-C4 | 1.521 |
| C4-S5 | 1.811 |
| S5-C6 | 1.835 |
| C6-C7 | 1.518 |
| C7-N8 | 1.451 |
| N8-C9 | 1.460 |
| C9-C10 | 1.481 |
| C6-N11 | 1.444 |
| N11-C2 | 1.473 |
| C10-N8 | 1.461 |

| angle | value (degrees) |
| --- | --- |
| N1-C2-C3 | 109.9 |
| N1-C2-N11 | 112.7 |
| C3-C2-N11 | 113.6 |
| C2-C3-C4 | 113.3 |
| C3-C4-S5 | 112.2 |
| C4-S5-C6 | 96.3 |
| S5-C6-C7 | 109.7 |
| S5-C6-N11 | 113.9 |
| C7-C6-N11 | 109.1 |
| C6-C7-N8 | 111.8 |
| C7-N8-C9 | 114.0 |
| C7-N8-C10 | 115.2 |
| C9-N8-C10 | 60.9 |
| N8-C9-C10 | 59.6 |